Conformers (computed, gas phase, atoms numbered as in the SMILES, hydrogens last, ±0.1 kcal/mol):

Br/C=C\[C@@H]1C[C@@H]1c1cccs1

conformer,shape,relative energy (kcal/mol)
1,C2-C3-C4-C5 -148°; C5-C6-C7-C8 27°,0.00
2,C2-C3-C4-C5 -144°; C5-C6-C7-C8 22°,0.01

Br/C=C\[C@@H]1C[C@H]1c1cccs1

conformer,shape,relative energy (kcal/mol)
1,C2-C3-C4-C5 -151°; C5-C6-C7-C8 106°,0.00
2,C2-C3-C4-C5 -146°; C5-C6-C7-C8 14°,0.32
3,C2-C3-C4-C5 34°; C5-C6-C7-C8 -23°,2.77
4,C2-C3-C4-C5 36°; C5-C6-C7-C8 126°,3.28

C#C[C@@H]1C[C@H]1C=C

conformer,shape,relative energy (kcal/mol)
1,C4-C5-C6-C7 -20°,0.00
2,C4-C5-C6-C7 92°,0.38

C#C[C@@H]1C[C@H]1/C=C/B(O)O

conformer,shape,relative energy (kcal/mol)
1,C4-C5-C6-C7 -147°; C6-C7-B8-O9 -179°; C7-B8-O9-H18 0°; C7-B8-O10-H19 180°,0.00
2,C4-C5-C6-C7 -147°; C6-C7-B8-O9 179°; C7-B8-O9-H18 180°; C7-B8-O10-H19 0°,0.79
3,C4-C5-C6-C7 23°; C6-C7-B8-O9 -1°; C7-B8-O9-H18 180°; C7-B8-O10-H19 0°,1.47